Electron affinities of radicals (calculated, gas phase, 298.15 K, ±0.02 eV):

| radical | anion | electron affinity (eV) |
| --- | --- | --- |
| CCC1CCC(C[NH])C1=O | CCC1CCC(C[NH-])C1=O | 1.185 |
| CC[C]1CCC(CN)C1=O | CC[C-]1CCC(CN)C1=O | 1.802 |
| CCC1CC[C](CN)C1=O | CCC1CC[C-](CN)C1=O | 1.835 |
| [CH2]C(=O)NC=CC(=C)CCO | C=C(C=CNC([CH2-])=O)CCO | 2.133 |
| [CH2]C(=O)c1cccc(C(=O)NCC)c1 | [CH2-]C(=O)c1cccc(C(=O)NCC)c1 | 2.337 |
| C=C(C=C[N]C(C)=O)CCO | C=C(C=C[N-]C(C)=O)CCO | 2.500 |
| [CH2]S(=O)(=O)CC=C[N+](=O)[O-] | [CH2-]S(=O)(=O)CC=C[N+](=O)[O-] | 2.872 |
| CC[N]C(=O)c1cccc(C(C)=O)c1 | CC[N-]C(=O)c1cccc(C(C)=O)c1 | 3.159 |
| CS(=O)(=O)[CH]C=C[N+](=O)[O-] | CS(=O)(=O)[CH-]C=C[N+](=O)[O-] | 3.358 |
| O=CC1=NC(F)=C[N]1 | O=Cc1nc(F)c[n-]1 | 3.447 |
| [C]#Cc1coc(F)n1 | [C-]#Cc1coc(F)n1 | 3.459 |